Proton affinities of CCNc1cccc(Cl)c1 (calculated, isolated molecules, 298.15 K, machine-learned potential, ±2 kJ/mol)

ion formed: atom; proton affinity (kJ/mol)
CC[NH2+]c1cccc(Cl)c1: N; 906